Computed reaction energies (gas phase, 298.15 K, machine-learned potential, ±0.03 eV)

reaction	type	ΔH (eV)	ΔG (eV)
NCC(=C=O)C(F)(F)Cl + hydrogen chloride (Cl) -> NCC(=C=O)C(F)F + chlorine (ClCl)	reverse of the chlorination of a saturated carbon	1.255	1.212
CC(F)F + NCC=C=O -> NCC(=C=O)C(F)F + methane (C)	reverse of the exchange of groups with methane	-0.026	0.062
ethylamine (CCN) + O=C=CC(F)F -> NCC(=C=O)C(F)F + methane (C)	reverse of the exchange of groups with methane	-0.179	-0.090
NC(Cl)C(=C=O)C(F)F + hydrogen chloride (Cl) -> NCC(=C=O)C(F)F + chlorine (ClCl)	reverse of the chlorination of a saturated carbon	1.419	1.384